# Calculated electron affinities of radicals (gas phase, 298.15 K, ±1.9 kJ/mol)

radical	anion	electron affinity (kJ/mol)
[NH]c1ccc(N)nc1	[NH-]c1ccc(N)nc1	139
[NH]c1ccc(N)cn1	[NH-]c1ccc(N)cn1	155
[NH]c1ccc(C2CC2)nc1	[NH-]c1ccc(C2CC2)nc1	163
[NH]c1ccc(O)cn1	[NH-]c1ccc(O)cn1	169
[NH]c1ccc(Cc2ccccc2)nc1	[NH-]c1ccc(Cc2ccccc2)nc1	185
[NH]c1ccc(F)nc1	[NH-]c1ccc(F)nc1	187
[NH]c1ccc(S)nc1	[NH-]c1ccc(S)nc1	191
Nc1ccc([O])cn1	Nc1ccc([O-])cn1	195
[NH]c1ccc(Cl)cn1	[NH-]c1ccc(Cl)cn1	216
Nc1ccc([S])nc1	Nc1ccc([S-])nc1	218
[NH]c1ccc([N+](=O)[O-])cn1	[NH-]c1ccc([N+](=O)[O-])cn1	304